Computed geometry and vibrations of c1nncn1CCC[C@@H]1CC[C@H]2CCCCN[C@@H]21, C14H24N4 (isolated molecules, Å, at the energy minimum)

42
c1nncn1CCC[C@@H]1CC[C@H]2CCCCN[C@@H]21 C14H24N4
C 1.3619 -2.5861 -1.4013
N 2.0730 -1.8055 -2.1735
N 3.0547 -1.2428 -1.3769
C 2.8799 -1.7143 -0.1695
N 1.8286 -2.5751 -0.1235
C 1.2097 -3.1402 1.0683
C 0.4044 -2.0866 1.8176
C -0.8435 -1.6296 1.0597
C -1.2856 -0.2127 1.4400
C -2.7593 0.0604 1.1252
C -2.8024 0.4703 -0.3644
C -1.3553 0.8395 -0.7412
C -1.2205 2.1053 -1.5726
C 0.2216 2.5306 -1.8544
C 0.9536 3.0401 -0.6115
C 1.6041 1.9530 0.2554
N 0.8522 0.7126 0.4436
C -0.5875 0.8693 0.5932
H 0.5214 -3.1805 -1.7152
H 3.4694 -1.4579 0.6933
H 0.5808 -3.9703 0.7464
H 2.0014 -3.5476 1.6954
H 0.1193 -2.4922 2.7903
H 1.0488 -1.2258 1.9948
H -1.6576 -2.3330 1.2529
H -0.6597 -1.6717 -0.0170
H -1.0795 -0.0610 2.5025
H -3.1069 0.8898 1.7431
H -3.3976 -0.7945 1.3473
H -3.1714 -0.3418 -0.9903
H -3.4739 1.3160 -0.5168
H -0.9198 0.0204 -1.3260
H -1.7323 2.9252 -1.0559
H -1.7475 1.9594 -2.5190
H 0.2007 3.3275 -2.5994
H 0.7760 1.7017 -2.3056
H 1.7445 3.7344 -0.9035
H 0.2502 3.6232 -0.0110
H 1.8270 2.3800 1.2366
H 2.5575 1.6630 -0.1885
H 1.0315 0.1192 -0.3578
H -0.7720 1.8284 1.0893

Vibrational wavenumbers, cm⁻¹: 21, 35, 55, 77, 83, 98, 145, 172, 183, 200, 232, 288, 306, 319, 337, 342, 373, 392, 445, 474, 530, 549, 630, 653, 660, 690, 692, 756, 778, 803, 818, 829, 848, 854, 857, 884, 893, 916, 955, 956, 960, 977, 1004, 1011, 1018, 1041, 1061, 1070, 1075, 1090, 1096, 1102, 1112, 1132, 1152, 1177, 1189, 1192, 1211, 1217, 1230, 1234, 1241, 1260, 1266, 1284, 1303, 1313, 1321, 1324, 1331, 1338, 1346, 1370, 1374, 1378, 1386, 1389, 1391, 1398, 1402, 1406, 1418, 1426, 1487, 1488, 1489, 1493, 1495, 1497, 1498, 1501, 1507, 1512, 1517, 1566, 2989, 3003, 3015, 3019, 3020, 3025, 3029, 3035, 3044, 3045, 3054, 3055, 3060, 3062, 3066, 3072, 3082, 3084, 3101, 3102, 3115, 3263, 3269, 3506
Zero-point energy: 237.8 kcal/mol
Entropy at 298.15 K (vibrations below 60 cm^-1 counted as 60): 539.3 J/(mol K)
Rotational constants (GHz): 0.557, 0.372, 0.283